Conformers (computed, gas phase, atoms numbered as in the SMILES, hydrogens last, machine-learned potential, ±0.004 eV)

CS[SiH2]CCF:

conformer: shape | ΔE (eV)
1: C1-S2-Si3-C4 63°; S2-Si3-C4-C5 58°; Si3-C4-C5-F6 -178° | 0.000
2: C1-S2-Si3-C4 -179°; S2-Si3-C4-C5 59°; Si3-C4-C5-F6 178° | 0.012
3: C1-S2-Si3-C4 76°; S2-Si3-C4-C5 -92°; Si3-C4-C5-F6 55° | 0.031
4: C1-S2-Si3-C4 66°; S2-Si3-C4-C5 179°; Si3-C4-C5-F6 178° | 0.031
5: C1-S2-Si3-C4 179°; S2-Si3-C4-C5 179°; Si3-C4-C5-F6 180° | 0.038

15
CS[SiH2]CCF conformer 1, 0.000 eV
C 1.0845 1.4205 -1.6518
S 0.7445 1.9461 0.0589
Si -1.0256 0.8308 0.4030
C -0.7290 -1.0167 0.3187
C 0.3011 -1.5146 1.3000
F 0.4968 -2.8834 1.1366
H 1.9448 1.9903 -1.9901
H 1.3238 0.3613 -1.6957
H 0.2371 1.6399 -2.2962
H -1.4803 1.2323 1.7475
H -2.0467 1.1739 -0.6078
H -1.6832 -1.5203 0.4929
H -0.4159 -1.2728 -0.6962
H -0.0169 -1.3575 2.3306
H 1.2650 -1.0298 1.1496

15
CS[SiH2]CCF conformer 2, 0.012 eV
C 1.7825 -2.3386 0.2644
S 0.1031 -1.6651 0.0607
Si 0.6171 0.3398 -0.3992
C -0.9700 1.2964 -0.6421
C -1.8808 1.2825 0.5604
F -3.0121 2.0525 0.3071
H 1.6732 -3.3953 0.4900
H 2.2956 -1.8484 1.0872
H 2.3550 -2.2275 -0.6526
H 1.4370 0.3928 -1.6271
H 1.4182 0.9130 0.7047
H -1.4966 0.8864 -1.5059
H -0.7042 2.3283 -0.8835
H -2.2230 0.2758 0.7968
H -1.3952 1.7073 1.4390

15
CS[SiH2]CCF conformer 3, 0.031 eV
C -0.1656 2.4388 0.0482
S 1.3863 1.7265 -0.5836
Si 1.3564 -0.2150 0.2575
C 0.2004 -1.4543 -0.5624
C -1.1815 -1.5172 0.0423
F -1.7561 -0.2450 0.0407
H -0.1382 3.4949 -0.2041
H -0.2206 2.3299 1.1278
H -1.0266 1.9702 -0.4145
H 1.0106 -0.1415 1.6945
H 2.7421 -0.6924 0.0888
H 0.6577 -2.4436 -0.4647
H 0.1365 -1.2382 -1.6303
H -1.8523 -2.1646 -0.5202
H -1.1490 -1.8483 1.0799

15
CS[SiH2]CCF conformer 4, 0.031 eV
C 2.5217 -0.8379 -0.5468
S 1.1261 -1.9365 -0.9494
Si -0.3695 -1.0588 0.2641
C -0.8081 0.6751 -0.2962
C -1.8823 1.3142 0.5477
F -2.1349 2.6102 0.1077
H 3.3858 -1.2308 -1.0743
H 2.7227 -0.8459 0.5214
H 2.3338 0.1770 -0.8860
H 0.0909 -0.9987 1.6691
H -1.5415 -1.9484 0.1594
H -1.1291 0.6322 -1.3384
H 0.0915 1.2939 -0.2571
H -2.8233 0.7677 0.4850
H -1.5837 1.3867 1.5937

C=C/C=C(\C(N)=O)C(=O)CC(C)=O:

1: C1-C2-C3-C4 -177°; C3-C4-C5-N6 151°; C4-C5-N6-H18 174°; C3-C4-C8-O9 -158°; C4-C8-C10-C11 -92°; hydrogen bond N6-H···O9 1.92 Å | 0.000
2: C1-C2-C3-C4 -178°; C3-C4-C5-N6 -156°; C4-C5-N6-H18 -17°; C3-C4-C8-O9 171°; C4-C8-C10-C11 -63°; hydrogen bond N6-H···O9 1.91 Å | 0.032
3: C1-C2-C3-C4 180°; C3-C4-C5-N6 -54°; C4-C5-N6-H18 -22°; C3-C4-C8-O9 10°; C4-C8-C10-C11 -60° | 0.046
4: C1-C2-C3-C4 179°; C3-C4-C5-N6 -126°; C4-C5-N6-H18 -8°; C3-C4-C8-O9 -1°; C4-C8-C10-C11 -101°; hydrogen bond N6-H···O13 1.95 Å | 0.076
5: C1-C2-C3-C4 179°; C3-C4-C5-N6 -153°; C4-C5-N6-H18 -16°; C3-C4-C8-O9 168°; C4-C8-C10-C11 -175°; hydrogen bond N6-H···O9 1.92 Å | 0.085